Calculated forces (eV/Å, ±0.009) and positions (Å), a distorted molecule. Atoms in the order of the SMILES, hydrogens last

# C=C[C@@H](OC/C=C/[C@H]1CO1)C(C)(C)C

Energy above the relaxed shape: 2.594 eV

atom,Fx (eV/Å),Fy (eV/Å),Fz (eV/Å),x (Å),y (Å),z (Å)
C1,-1.698,-0.659,-1.567,2.522,0.980,-2.385
C2,-1.096,-1.718,-1.728,1.710,1.165,-1.337
C3,4.559,-1.935,2.004,0.248,0.610,-1.268
O4,0.085,0.172,0.288,0.231,-0.380,-0.182
C5,0.341,3.408,0.957,0.841,-1.674,-0.459
C6,-1.532,0.269,2.975,0.616,-2.581,0.659
C7,1.175,5.145,-6.165,-0.063,-2.274,1.845
C8,1.691,-6.262,4.386,-0.237,-3.118,2.874
C9,1.677,3.001,-0.624,-0.312,-2.712,4.335
O10,-4.087,-0.773,-0.716,-1.388,-3.087,3.637
C11,-0.605,3.031,-2.726,-0.741,1.601,-0.985
C12,-1.456,1.297,3.960,-0.446,2.369,0.229
C13,-1.100,-0.389,-3.448,-2.105,1.026,-0.954
C14,-0.626,1.308,6.520,-0.651,2.665,-2.271
H15,0.613,0.760,1.247,2.114,0.483,-3.326
H16,0.500,-0.028,0.223,3.511,1.378,-2.454
H17,0.454,1.045,1.830,2.148,1.498,-0.463
H18,-0.670,-0.737,-1.920,0.108,0.066,-2.144
H19,-0.701,-1.415,-2.142,0.331,-1.959,-1.308
H20,-0.128,-0.396,-0.019,1.905,-1.493,-0.673
H21,0.044,-0.375,0.242,1.012,-3.568,0.494
H22,0.932,-2.282,-0.389,-0.492,-1.184,1.968
H23,-0.581,2.364,-0.088,0.139,-4.238,2.766
H24,0.551,-1.063,0.891,0.016,-3.312,5.126
H25,0.213,-0.788,0.007,-0.282,-1.615,4.526
H26,0.145,0.427,-1.407,-0.497,1.744,1.189
H27,0.993,-0.833,-0.541,-1.271,3.135,0.436
H28,0.131,-0.153,-0.595,0.485,2.925,0.327
H29,0.240,0.920,2.003,-2.298,0.476,-1.983
H30,-0.143,-1.279,1.345,-2.248,0.342,-0.184
H31,-0.166,0.241,0.020,-2.858,1.798,-0.876
H32,-0.613,-2.070,-4.041,-0.843,2.221,-3.129
H33,0.521,0.101,-0.411,0.289,3.173,-2.187
H34,0.338,-0.337,-0.372,-1.438,3.408,-2.030